Calculated geometry (isolated molecules, Å, at the energy minimum):

**COC(=O)[C@H]1C[C@H](OC(F)F)C[C@@H](F)O1, C8H11F3O4**

26
COC(=O)[C@H]1C[C@H](OC(F)F)C[C@@H](F)O1
C -1.641 -0.063 -3.565
O -1.486 0.777 -2.415
C -1.356 0.118 -1.267
O -1.450 -1.078 -1.151
C -1.126 1.079 -0.100
C -0.906 0.338 1.208
C 0.461 -0.313 1.227
O 0.652 -0.874 2.533
C 1.320 -2.051 2.536
F 2.633 -1.871 2.227
F 1.271 -2.536 3.780
C 1.522 0.733 0.938
C 1.197 1.465 -0.346
F 1.346 0.562 -1.399
O -0.076 2.001 -0.383
H -1.700 0.612 -4.411
H -2.547 -0.657 -3.480
H -0.784 -0.724 -3.658
H -2.018 1.701 -0.031
H -1.684 -0.411 1.341
H -0.963 1.052 2.030
H 0.499 -1.111 0.482
H 0.917 -2.782 1.835
H 1.535 1.457 1.753
H 2.510 0.285 0.858
H 1.874 2.292 -0.541

Rotational constants (GHz): 1.143, 0.329, 0.308

**COC(=O)[C@H]1C[C@@H](OC(F)F)C[C@H](F)O1, C8H11F3O4**

26
COC(=O)[C@H]1C[C@@H](OC(F)F)C[C@H](F)O1
C 1.624 1.804 3.549
O 1.461 1.008 2.368
C 1.001 1.685 1.305
O 0.755 2.858 1.300
C 0.804 0.731 0.146
C -0.454 -0.106 0.364
C -0.697 -0.964 -0.859
O -1.972 -1.616 -0.692
C -1.991 -2.934 -0.954
F -1.163 -3.622 -0.127
F -1.551 -3.204 -2.210
C -0.740 -0.098 -2.103
C 0.489 0.785 -2.175
F 1.590 -0.032 -2.419
O 0.710 1.519 -1.028
H 2.341 2.600 3.368
H 1.988 1.124 4.309
H 0.673 2.239 3.843
H 1.679 0.080 0.086
H -0.337 -0.727 1.251
H -1.309 0.558 0.509
H 0.085 -1.718 -0.948
H -3.003 -3.307 -0.838
H -1.620 0.544 -2.055
H -0.802 -0.709 -3.001
H 0.439 1.504 -2.987

Rotational constants (GHz): 0.928, 0.332, 0.271

**COC(=O)[C@H]1C[C@H](OC)[C@@](C#N)(N(C)C)[C@@H]1S(C)(=O)=O, C12H20N2O5S**

40
COC(=O)[C@H]1C[C@H](OC)[C@@](C#N)(N(C)C)[C@@H]1S(C)(=O)=O
C -3.639 -2.157 -2.402
O -2.990 -1.527 -1.289
C -1.725 -1.165 -1.524
O -1.143 -1.371 -2.557
C -1.109 -0.522 -0.305
C -0.301 -1.524 0.530
C 0.600 -0.600 1.330
O -0.154 0.201 2.216
C -0.436 -0.448 3.440
C 1.156 0.365 0.254
C 1.662 1.588 0.920
N 2.177 2.481 1.445
N 2.228 -0.260 -0.528
C 3.328 -0.777 0.283
C 2.783 0.666 -1.521
C -0.075 0.545 -0.690
S -0.812 2.157 -0.916
C -1.316 2.752 0.666
O 0.209 3.024 -1.426
O -2.001 1.910 -1.684
H -3.117 -3.070 -2.675
H -4.646 -2.374 -2.065
H -3.652 -1.483 -3.253
H -1.905 -0.103 0.306
H 0.306 -2.155 -0.120
H -0.929 -2.152 1.158
H 1.390 -1.110 1.882
H 0.490 -0.718 3.954
H -1.039 -1.347 3.293
H -0.991 0.257 4.050
H 4.107 -1.113 -0.397
H 3.759 -0.016 0.947
H 3.017 -1.635 0.872
H 3.378 1.458 -1.051
H 3.418 0.098 -2.196
H 1.998 1.143 -2.100
H 0.253 0.330 -1.708
H -1.855 3.670 0.443
H -1.977 2.028 1.133
H -0.447 2.953 1.282

Rotational constants (GHz): 0.410, 0.277, 0.252

**COC(=O)[C@H]1C[C@H](OC)C[C@]2(O)CCCC[C@@H]12, C13H22O4**

39
COC(=O)[C@H]1C[C@H](OC)C[C@]2(O)CCCC[C@@H]12
C -3.377 -2.286 -1.642
O -2.791 -1.075 -1.144
C -1.709 -1.252 -0.381
O -1.267 -2.350 -0.118
C -1.117 0.045 0.108
C -1.116 0.020 1.646
C -0.088 0.994 2.199
O -0.282 2.312 1.694
C -1.474 2.911 2.148
C 1.318 0.558 1.806
C 1.420 -0.176 0.454
O 1.382 -1.588 0.664
C 2.783 0.122 -0.172
C 2.927 -0.470 -1.566
C 1.827 0.058 -2.480
C 0.456 -0.270 -1.901
C 0.300 0.289 -0.486
H -3.672 -2.928 -0.817
H -2.664 -2.814 -2.269
H -4.240 -1.974 -2.218
H -1.763 0.848 -0.243
H -0.850 -0.977 2.001
H -2.117 0.237 2.021
H -0.173 1.031 3.291
H -1.436 3.958 1.859
H -2.362 2.456 1.702
H -1.557 2.844 3.238
H 1.940 1.455 1.795
H 1.718 -0.117 2.561
H 0.503 -1.941 0.472
H 3.549 -0.268 0.500
H 2.912 1.207 -0.222
H 2.858 -1.558 -1.502
H 3.910 -0.228 -1.973
H 1.929 1.143 -2.582
H 1.920 -0.367 -3.480
H 0.337 -1.356 -1.885
H -0.337 0.133 -2.536
H 0.405 1.376 -0.542

Rotational constants (GHz): 0.519, 0.465, 0.309

**COC(=O)[C@H]1C[C@@H](OC)C[C@]2(O)CCCC[C@H]12, C13H22O4**

39
COC(=O)[C@H]1C[C@@H](OC)C[C@]2(O)CCCC[C@H]12
C -3.258 -2.870 0.310
O -2.250 -1.888 0.570
C -2.338 -0.783 -0.191
O -3.206 -0.618 -1.011
C -1.214 0.181 0.086
C -1.143 0.565 1.575
C 0.222 1.134 1.975
O 1.015 0.071 2.512
C 2.087 0.540 3.304
C 0.898 1.768 0.773
C 1.177 0.752 -0.351
O 2.484 0.193 -0.192
C 1.200 1.501 -1.682
C 1.292 0.591 -2.897
C 0.117 -0.377 -2.892
C 0.165 -1.219 -1.625
C 0.148 -0.400 -0.332
H -3.188 -3.219 -0.717
H -4.247 -2.450 0.474
H -3.063 -3.679 1.005
H -1.443 1.058 -0.521
H -1.328 -0.316 2.188
H -1.918 1.298 1.801
H 0.082 1.878 2.766
H 1.722 1.179 4.114
H 2.572 -0.333 3.731
H 2.817 1.101 2.716
H 1.844 2.240 1.040
H 0.242 2.561 0.407
H 2.459 -0.319 0.622
H 0.284 2.092 -1.759
H 2.034 2.205 -1.646
H 2.229 0.032 -2.867
H 1.299 1.193 -3.806
H 0.148 -1.028 -3.767
H -0.823 0.180 -2.943
H -0.651 -1.945 -1.610
H 1.092 -1.797 -1.635
H 0.441 -1.072 0.477

Rotational constants (GHz): 0.581, 0.434, 0.297

**COC(=O)[C@H]1C[C@@H](OC)C[C@]2(O)CCCC[C@@H]12, C13H22O4**

39
COC(=O)[C@H]1C[C@@H](OC)C[C@]2(O)CCCC[C@@H]12
C 3.885 -2.070 1.383
O 2.954 -1.764 0.335
C 1.747 -1.384 0.758
O 1.455 -1.313 1.932
C 0.807 -1.062 -0.377
C -0.455 -1.930 -0.242
C -1.631 -1.262 -0.918
O -2.684 -2.208 -0.942
C -3.812 -1.760 -1.659
C -2.006 0.016 -0.171
C -0.794 0.824 0.353
O -0.620 0.618 1.751
C -1.077 2.318 0.194
C 0.107 3.185 0.597
C 1.339 2.814 -0.219
C 1.665 1.335 -0.053
C 0.474 0.455 -0.433
H 4.056 -1.192 2.000
H 4.796 -2.373 0.882
H 3.498 -2.874 2.004
H 1.327 -1.314 -1.301
H -0.703 -2.075 0.811
H -0.288 -2.913 -0.680
H -1.364 -1.020 -1.958
H -4.336 -0.957 -1.136
H -3.528 -1.404 -2.655
H -4.481 -2.609 -1.763
H -2.608 -0.260 0.696
H -2.618 0.654 -0.811
H -0.036 -0.135 1.916
H -1.333 2.513 -0.852
H -1.957 2.554 0.795
H -0.140 4.238 0.456
H 0.313 3.036 1.658
H 2.195 3.419 0.081
H 1.154 3.028 -1.277
H 2.528 1.059 -0.664
H 1.934 1.150 0.990
H 0.237 0.665 -1.482

Rotational constants (GHz): 0.558, 0.407, 0.272